Molecules relaxed and distorted: calculated positions (Å); atoms in the order of the SMILES, hydrogens last

CSCC(=O)N(C)Cc1ccc(Cl)cc1

0.484 eV higher:
C1: at (-1.038, 0.026, -2.861)
S2: at (0.648, -0.593, -2.999)
C3: at (1.554, 0.883, -2.473)
C4: at (1.087, 1.399, -1.072)
O5: at (0.387, 2.275, -0.952)
N6: at (1.619, 0.625, -0.013)
C7: at (2.343, -0.627, -0.099)
C8: at (1.064, 0.954, 1.297)
C9: at (-0.205, 0.193, 1.583)
C10: at (-1.433, 0.676, 1.129)
C11: at (-2.603, -0.040, 1.347)
C12: at (-2.541, -1.251, 2.024)
Cl13: at (-3.999, -2.146, 2.302)
C14: at (-1.335, -1.753, 2.489)
C15: at (-0.172, -1.022, 2.265)
H16: at (-1.285, 0.264, -1.830)
H17: at (-1.174, 0.905, -3.486)
H18: at (-1.685, -0.774, -3.213)
H19: at (1.331, 1.710, -3.142)
H20: at (2.612, 0.637, -2.553)
H21: at (2.875, -0.706, -1.039)
H22: at (1.673, -1.484, -0.016)
H23: at (3.072, -0.665, 0.710)
H24: at (1.822, 0.712, 2.042)
H25: at (0.876, 2.023, 1.316)
H26: at (-1.464, 1.617, 0.598)
H27: at (-3.556, 0.334, 1.000)
H28: at (-1.310, -2.693, 3.020)
H29: at (0.770, -1.405, 2.636)

Relaxed:
C1: at (-1.038, 0.026, -2.861)
S2: at (0.648, -0.593, -2.999)
C3: at (1.554, 0.883, -2.473)
C4: at (1.147, 1.322, -1.083)
O5: at (0.387, 2.275, -0.952)
N6: at (1.619, 0.625, -0.013)
C7: at (2.343, -0.627, -0.099)
C8: at (1.064, 0.954, 1.297)
C9: at (-0.205, 0.193, 1.583)
C10: at (-1.433, 0.676, 1.129)
C11: at (-2.603, -0.040, 1.347)
C12: at (-2.541, -1.251, 2.024)
Cl13: at (-3.999, -2.146, 2.302)
C14: at (-1.335, -1.753, 2.489)
C15: at (-0.172, -1.022, 2.265)
H16: at (-1.285, 0.264, -1.830)
H17: at (-1.174, 0.905, -3.486)
H18: at (-1.685, -0.774, -3.213)
H19: at (1.331, 1.710, -3.142)
H20: at (2.612, 0.637, -2.553)
H21: at (2.875, -0.706, -1.039)
H22: at (1.673, -1.484, -0.016)
H23: at (3.072, -0.665, 0.710)
H24: at (1.822, 0.712, 2.042)
H25: at (0.876, 2.023, 1.316)
H26: at (-1.464, 1.617, 0.598)
H27: at (-3.556, 0.334, 1.000)
H28: at (-1.310, -2.693, 3.020)
H29: at (0.770, -1.405, 2.636)

C#CCC[C@H](C=O)CCl

Relaxed:
C1: at (-0.705, -1.779, 2.425)
C2: at (-0.694, -1.707, 1.222)
C3: at (-0.669, -1.568, -0.235)
C4: at (-0.853, -0.120, -0.694)
C5: at (0.136, 0.847, -0.062)
C6: at (-0.068, 2.259, -0.562)
O7: at (-1.019, 2.623, -1.204)
C8: at (1.597, 0.454, -0.199)
Cl9: at (2.078, 0.292, -1.915)
H10: at (-0.728, -1.863, 3.483)
H11: at (-1.458, -2.184, -0.666)
H12: at (0.274, -1.966, -0.615)
H13: at (-0.753, -0.079, -1.778)
H14: at (-1.861, 0.218, -0.457)
H15: at (-0.046, 0.888, 1.021)
H16: at (0.727, 2.974, -0.278)
H17: at (2.246, 1.210, 0.234)
H18: at (1.799, -0.499, 0.281)

6.911 eV higher:
C1: at (-0.634, -1.728, 2.385)
C2: at (-0.688, -1.599, 1.266)
C3: at (-0.678, -1.461, -0.323)
C4: at (-0.784, -0.264, -0.723)
C5: at (0.043, 0.918, -0.108)
C6: at (-0.251, 2.197, -0.655)
O7: at (-1.107, 2.680, -1.072)
C8: at (1.359, 0.380, -0.220)
Cl9: at (1.969, 0.346, -1.793)
H10: at (-0.670, -2.080, 3.398)
H11: at (-1.441, -2.262, -0.787)
H12: at (0.302, -2.060, -0.534)
H13: at (-0.818, 0.032, -1.842)
H14: at (-1.874, 0.260, -0.318)
H15: at (-0.190, 0.961, 1.008)
H16: at (0.860, 2.941, -0.264)
H17: at (2.233, 1.337, 0.183)
H18: at (1.870, -0.422, 0.105)

O=[N+]([O-])C1=CCC[C@H]1[N+](=O)[O-]

2.551 eV higher:
O1: at (0.035, 1.726, 2.746)
N2: at (0.673, 1.488, 1.732)
O3: at (1.688, 2.023, 1.274)
C4: at (0.066, 0.386, 0.788)
C5: at (-0.899, -0.240, 1.048)
C6: at (-1.228, -1.194, -0.107)
C7: at (0.041, -1.339, -0.808)
C8: at (0.753, 0.031, -0.343)
N9: at (0.605, 1.048, -1.470)
O10: at (1.529, 1.118, -2.332)
O11: at (-0.395, 1.580, -1.511)
H12: at (-1.640, -0.030, 1.916)
H13: at (-1.587, -2.188, 0.353)
H14: at (-2.062, -0.831, -0.678)
H15: at (-0.088, -1.258, -1.898)
H16: at (0.581, -2.094, -0.478)
H17: at (1.934, -0.141, -0.283)

Relaxed:
O1: at (0.098, 1.676, 2.753)
N2: at (0.656, 1.444, 1.692)
O3: at (1.635, 2.037, 1.254)
C4: at (0.133, 0.387, 0.856)
C5: at (-1.015, -0.251, 1.068)
C6: at (-1.291, -1.207, -0.052)
C7: at (0.052, -1.274, -0.806)
C8: at (0.827, -0.008, -0.400)
N9: at (0.653, 1.047, -1.470)
O10: at (1.569, 1.178, -2.260)
O11: at (-0.410, 1.645, -1.502)
H12: at (-1.667, -0.064, 1.907)
H13: at (-1.616, -2.182, 0.303)
H14: at (-2.090, -0.802, -0.676)
H15: at (-0.059, -1.350, -1.885)
H16: at (0.623, -2.135, -0.466)
H17: at (1.899, -0.140, -0.316)

CC(=O)CCC=C=C[Si](C)(C)C

Relaxed:
C1: at (2.609, -1.225, -0.491)
C2: at (1.913, -0.891, 0.803)
O3: at (1.006, -1.568, 1.237)
C4: at (2.438, 0.323, 1.539)
C5: at (1.477, 0.900, 2.561)
C6: at (0.304, 1.619, 1.944)
C7: at (-0.023, 1.544, 0.678)
C8: at (-0.388, 1.371, -0.568)
Si9: at (-1.620, 0.040, -1.039)
C10: at (-0.774, -1.272, -2.064)
C11: at (-2.959, 0.854, -2.058)
C12: at (-2.317, -0.708, 0.514)
H13: at (2.300, -0.499, -1.244)
H14: at (2.340, -2.224, -0.819)
H15: at (3.690, -1.141, -0.379)
H16: at (3.362, -0.002, 2.028)
H17: at (2.730, 1.079, 0.807)
H18: at (1.107, 0.095, 3.201)
H19: at (2.015, 1.597, 3.206)
H20: at (-0.305, 2.231, 2.599)
H21: at (0.004, 2.054, -1.319)
H22: at (-1.509, -1.966, -2.478)
H23: at (-0.219, -0.838, -2.899)
H24: at (-0.081, -1.846, -1.449)
H25: at (-2.546, 1.309, -2.959)
H26: at (-3.464, 1.636, -1.490)
H27: at (-3.709, 0.125, -2.368)
H28: at (-2.856, 0.035, 1.104)
H29: at (-3.011, -1.515, 0.273)
H30: at (-1.515, -1.117, 1.130)

0.414 eV higher:
C1: at (2.590, -1.214, -0.496)
C2: at (1.934, -0.904, 0.787)
O3: at (0.987, -1.582, 1.214)
C4: at (2.446, 0.303, 1.518)
C5: at (1.455, 0.887, 2.565)
C6: at (0.333, 1.620, 1.957)
C7: at (-0.027, 1.527, 0.671)
C8: at (-0.417, 1.334, -0.584)
Si9: at (-1.603, 0.047, -1.045)
C10: at (-0.762, -1.253, -2.055)
C11: at (-2.988, 0.839, -2.075)
C12: at (-2.310, -0.729, 0.517)
H13: at (2.323, -0.505, -1.272)
H14: at (2.341, -2.247, -0.803)
H15: at (3.680, -1.094, -0.400)
H16: at (3.372, -0.014, 2.033)
H17: at (2.709, 1.097, 0.777)
H18: at (1.118, 0.099, 3.206)
H19: at (2.002, 1.571, 3.233)
H20: at (-0.300, 2.212, 2.591)
H21: at (0.001, 2.059, -1.319)
H22: at (-1.502, -1.950, -2.465)
H23: at (-0.224, -0.836, -2.900)
H24: at (-0.063, -1.827, -1.438)
H25: at (-2.516, 1.325, -2.958)
H26: at (-3.473, 1.647, -1.471)
H27: at (-3.672, 0.127, -2.347)
H28: at (-2.860, -0.008, 1.107)
H29: at (-3.058, -1.504, 0.281)
H30: at (-1.533, -1.085, 1.139)

C[S@](=O)[C@H](O)C(=O)CB(O)O

1.178 eV higher:
C1: at (0.279, -1.850, -2.888)
S2: at (0.780, -1.679, -1.176)
O3: at (-0.060, -2.383, -0.470)
C4: at (0.242, 0.098, -1.053)
O5: at (0.949, 0.840, -1.984)
C6: at (0.514, 0.583, 0.357)
O7: at (1.386, 1.429, 0.492)
C8: at (-0.271, 0.036, 1.497)
B9: at (-0.794, 1.168, 2.486)
O10: at (-0.129, 2.335, 2.667)
O11: at (-1.933, 0.917, 3.180)
H12: at (-0.798, -1.699, -2.944)
H13: at (0.818, -1.127, -3.494)
H14: at (0.532, -2.866, -3.180)
H15: at (-0.833, 0.090, -1.257)
H16: at (1.550, 1.398, -1.463)
H17: at (-1.054, -0.637, 1.159)
H18: at (0.424, -0.575, 2.085)
H19: at (0.656, 2.382, 2.109)
H20: at (-2.147, 1.635, 3.779)

Relaxed:
C1: at (0.279, -1.850, -2.888)
S2: at (0.780, -1.679, -1.176)
O3: at (-0.172, -2.479, -0.370)
C4: at (0.242, 0.098, -1.053)
O5: at (0.949, 0.840, -1.984)
C6: at (0.514, 0.583, 0.357)
O7: at (1.386, 1.429, 0.492)
C8: at (-0.271, 0.036, 1.497)
B9: at (-0.794, 1.168, 2.486)
O10: at (-0.129, 2.335, 2.667)
O11: at (-1.933, 0.917, 3.180)
H12: at (-0.798, -1.699, -2.944)
H13: at (0.818, -1.127, -3.494)
H14: at (0.532, -2.866, -3.180)
H15: at (-0.833, 0.090, -1.257)
H16: at (1.550, 1.398, -1.463)
H17: at (-1.054, -0.637, 1.159)
H18: at (0.424, -0.575, 2.085)
H19: at (0.656, 2.382, 2.109)
H20: at (-2.147, 1.635, 3.779)

CC(=O)[C@@H]1C=C[C@H](S)C=C1

Relaxed:
C1: at (-1.748, -1.034, -0.870)
C2: at (-0.471, -1.827, -0.755)
O3: at (-0.393, -2.979, -1.119)
C4: at (0.747, -1.112, -0.150)
C5: at (0.463, -0.708, 1.267)
C6: at (0.458, 0.556, 1.690)
C7: at (0.723, 1.720, 0.794)
S8: at (-0.733, 2.838, 0.734)
C9: at (1.140, 1.318, -0.583)
C10: at (1.147, 0.054, -1.005)
H11: at (-1.580, -0.146, -1.480)
H12: at (-2.520, -1.653, -1.317)
H13: at (-2.063, -0.696, 0.117)
H14: at (1.537, -1.866, -0.165)
H15: at (0.250, -1.508, 1.967)
H16: at (0.238, 0.783, 2.725)
H17: at (1.481, 2.368, 1.238)
H18: at (-1.562, 1.946, 0.179)
H19: at (1.433, 2.118, -1.251)
H20: at (1.452, -0.169, -2.020)

6.908 eV higher:
C1: at (-1.699, -1.051, -0.944)
C2: at (-0.370, -1.663, -0.687)
O3: at (-0.319, -2.902, -1.168)
C4: at (0.646, -1.186, -0.210)
C5: at (0.390, -0.754, 1.337)
C6: at (0.472, 0.431, 1.659)
C7: at (0.860, 1.612, 0.873)
S8: at (-0.694, 2.882, 0.695)
C9: at (1.217, 1.289, -0.516)
C10: at (1.314, -0.089, -1.129)
H11: at (-1.480, -0.307, -1.616)
H12: at (-2.717, -1.596, -1.251)
H13: at (-2.242, -0.572, -0.018)
H14: at (1.473, -1.983, -0.133)
H15: at (0.170, -1.696, 2.012)
H16: at (0.349, 0.852, 2.946)
H17: at (1.563, 2.395, 1.101)
H18: at (-1.667, 1.736, 0.178)
H19: at (1.374, 2.179, -1.214)
H20: at (1.589, -0.247, -2.104)

O=C(O)C(=O)/C=C/[C@H](O)c1ccc(Cl)cc1

9.935 eV higher:
O1: at (-0.395, 4.306, -1.840)
C2: at (-0.379, 4.537, -0.668)
O3: at (-0.724, 5.398, 0.041)
C4: at (0.098, 3.446, 0.134)
O5: at (0.022, 3.420, 1.522)
C6: at (0.598, 2.084, -0.544)
C7: at (0.859, 0.845, 0.096)
C8: at (1.407, -0.337, -0.454)
O9: at (1.332, -0.311, -1.803)
C10: at (0.369, -1.370, -0.141)
C11: at (0.687, -2.403, 0.740)
C12: at (-0.056, -3.405, 1.360)
C13: at (-1.157, -3.400, 0.713)
Cl14: at (-2.306, -4.629, 1.267)
C15: at (-1.666, -2.592, 0.024)
C16: at (-0.880, -1.405, -0.527)
H17: at (-0.551, 5.272, 0.904)
H18: at (0.575, 1.923, -1.612)
H19: at (0.920, 0.909, 1.320)
H20: at (2.288, -0.686, 0.070)
H21: at (1.520, -0.914, -2.239)
H22: at (1.935, -2.254, 1.230)
H23: at (0.146, -4.225, 1.953)
H24: at (-2.767, -2.416, -0.363)
H25: at (-1.265, -0.539, -1.143)

Relaxed:
O1: at (-0.466, 4.351, -1.880)
C2: at (-0.420, 4.388, -0.684)
O3: at (-0.787, 5.438, 0.047)
C4: at (0.069, 3.213, 0.179)
O5: at (0.059, 3.362, 1.387)
C6: at (0.503, 2.007, -0.530)
C7: at (0.889, 0.934, 0.169)
C8: at (1.326, -0.359, -0.438)
O9: at (1.356, -0.204, -1.844)
C10: at (0.398, -1.474, -0.004)
C11: at (0.834, -2.470, 0.863)
C12: at (-0.026, -3.485, 1.270)
C13: at (-1.329, -3.492, 0.796)
Cl14: at (-2.408, -4.748, 1.295)
C15: at (-1.784, -2.509, -0.076)
C16: at (-0.917, -1.500, -0.469)
H17: at (-0.645, 5.181, 0.974)
H18: at (0.496, 2.021, -1.609)
H19: at (0.873, 0.972, 1.252)
H20: at (2.330, -0.583, -0.055)
H21: at (1.552, -1.059, -2.232)
H22: at (1.854, -2.460, 1.223)
H23: at (0.308, -4.261, 1.942)
H24: at (-2.804, -2.537, -0.430)
H25: at (-1.260, -0.727, -1.144)